Calculated electron affinities of radicals (isolated molecules, 298.15 K, ±2 kJ/mol):

{"radical": "CC(C)c1ccc([NH])[nH]1", "anion": "CC(C)c1ccc([NH-])[nH]1", "electron_affinity_kj_per_mol": 86}
{"radical": "CC(C)C1=CC=C(N(C)C)[N]1", "anion": "CC(C)c1ccc(N(C)C)[n-]1", "electron_affinity_kj_per_mol": 144}
{"radical": "CC(C)C1=CC=C(N)[N]1", "anion": "CC(C)c1ccc(N)[n-]1", "electron_affinity_kj_per_mol": 144}
{"radical": "CC(C)C1=CC=C(CN)[N]1", "anion": "CC(C)c1ccc(CN)[n-]1", "electron_affinity_kj_per_mol": 211}
{"radical": "CC(C)c1ccc(C[O])[nH]1", "anion": "CC(C)c1ccc(C[O-])[nH]1", "electron_affinity_kj_per_mol": 224}
{"radical": "CC(C)C1=CC=C(Cl)[N]1", "anion": "CC(C)c1ccc(Cl)[n-]1", "electron_affinity_kj_per_mol": 227}
{"radical": "CC(C)C1=CC=C(CO)[N]1", "anion": "CC(C)c1ccc(CO)[n-]1", "electron_affinity_kj_per_mol": 229}
{"radical": "CC(C)C1=CC=C(OC(F)(F)F)[N]1", "anion": "CC(C)c1ccc(OC(F)(F)F)[n-]1", "electron_affinity_kj_per_mol": 233}